Reaction enthalpies from bond strengths (calculated, isolated molecules, 298.15 K, bond dissociation enthalpies in kJ/mol, ±2 kJ/mol):

NC(=O)c1nccc(Br)n1 + F -> Fc1nccc(Br)n1 + NC=O; broken C-C in NC(=O)c1nccc(Br)n1 403.9, F-H in F 570.3; formed C-F in Fc1nccc(Br)n1 540.7, C-H in NC=O 392.6; ΔH 974.2 - 933.3 = 40.9 kJ/mol